# Bonds broken and formed, calculated (gas phase, 298.15 K, bond dissociation enthalpies in kJ/mol, ±2 kJ/mol)

Fc1ccncc1S + F -> FF + Sc1cccnc1; broken F-C in Fc1ccncc1S 528, F-H in F 570; formed F-F in FF 160, C-H in Sc1cccnc1 471; ΔH 1098 - 631 = 467 kJ/mol

O=C(O)c1ccns1 + [H][H] -> c1cnsc1 + O=CO; broken C-C in O=C(O)c1ccns1 455, H-H in [H][H] 435; formed C-H in c1cnsc1 490, C-H in O=CO 412; ΔH 890 - 902 = -12 kJ/mol

C=CCSc1nnsn1 + S -> C=CCS + Sc1nnsn1; broken C-S in C=CCSc1nnsn1 253, S-H in S 380; formed C-S in C=CCS 253, S-H in Sc1nnsn1 365; ΔH 633 - 618 = 15 kJ/mol